## Isomers, computed (gas phase, 298.15 K)

### C9H14O4 (±0.02 eV)

| isomer | enthalpy above the lowest of these (eV) |
| --- | --- |
| CC#CC(CC(=O)OC)(OC)OC | 2.984 |
| CC(C)(C)C(=O)CC(=O)CC(=O)O | 0.000 |

### C16H15NO (±0.012 eV)

| isomer | enthalpy above the lowest of these (eV) |
| --- | --- |
| CC(=O)c1ccc(C)cc1/N=C\c1ccccc1 | 0.180 |
| CC(=O)c1ccc(C)cc1/N=C/c1ccccc1 | 0.000 |

### C8H13N2O3P (±0.01 eV)

| isomer | enthalpy above the lowest of these (eV) |
| --- | --- |
| CO[C@@H](O)[P@@](CNO)c1ccccn1 | 0.020 |
| CO[C@@H](O)[P@](CNO)c1ccccn1 | 0.000 |